# Geometry (computed, gas phase, Å, at the energy minimum)

## CC(=O)OCOC(=O)Cc1ccc(Cl)cc1, C11H11ClO4

Rotational constants (GHz): 0.706, 0.345, 0.267

27
CC(=O)OCOC(=O)Cc1ccc(Cl)cc1
O 1.4842 -0.0970 -1.7754
Cl -3.0447 -0.8172 3.0452
H 2.1789 0.5574 2.8049
H 3.1154 1.1276 -1.4497
H -0.4748 -1.8375 -0.9241
H -1.2622 1.2606 -2.8608
H -2.3492 2.0090 -0.8230
H -0.6643 -0.4102 -2.9997
C -1.1066 -1.1137 -0.4281
C 2.6653 0.2190 -1.0683
C -2.6830 0.7649 0.8869
H 0.5413 0.2097 2.2592
C -1.6260 -1.4093 0.8256
O 1.0275 2.1035 -2.0255
C -1.3635 0.1151 -1.0362
C 0.6770 0.9583 -2.0665
C 1.5401 -0.2111 2.3776
H -1.4182 -2.3568 1.3004
C 2.0420 -0.6176 1.0289
C -2.1528 1.0478 -0.3671
C -0.7182 0.4667 -2.3573
H 1.4935 -1.0803 3.0238
O 2.1570 -1.7411 0.6224
C -2.4092 -0.4628 1.4734
H -3.2959 1.4861 1.4066
O 2.3427 0.4810 0.2805
H 3.3036 -0.6521 -1.1535

## CC(C)(C)CC(=O)OCB(O)O, C7H15BO4

Rotational constants (GHz): 1.833, 0.485, 0.462

27
CC(C)(C)CC(=O)OCB(O)O
H -1.0791 0.3381 1.7405
O -1.8281 -3.3163 -2.5311
C 0.9804 2.2042 1.9416
H 1.4296 -0.3145 1.4731
H 0.2481 1.8785 -1.4154
H 2.3403 0.5180 0.2087
C 1.3410 0.2120 0.5239
C -0.9911 1.0631 0.9280
C 0.5642 2.3868 -0.5071
H 0.8828 1.5886 2.8370
H 0.7655 -2.9828 -1.7570
H -0.0654 3.2655 -0.3592
O 0.6693 -0.5143 -1.6819
B -1.4066 -2.6705 -1.4156
H 0.1303 -3.8827 -0.3773
H -1.5911 1.9342 1.1916
C 0.4654 1.4673 0.7074
O -2.2716 -1.8773 -0.7263
H -1.4195 0.6375 0.0187
H 1.5910 2.7275 -0.6485
C 0.0713 -2.9405 -0.9201
C 0.8205 -0.7520 -0.5089
H 0.4152 3.1235 2.0979
H 2.0318 2.4705 1.8245
H -2.7477 -3.1293 -2.7317
H -1.8705 -1.4868 0.0525
O 0.5240 -1.9486 0.0346

## CC(C)(C)CC(=O)OCC(N)=O, C8H15NO3

Rotational constants (GHz): 1.733, 0.515, 0.497

27
CC(C)(C)CC(=O)OCC(N)=O
C -1.5501 2.1442 -1.5642
O 0.3771 -1.9333 -0.7397
H 0.8918 1.1004 -1.7012
H -0.2436 -0.0571 -2.4263
H 0.2829 -2.3140 1.2824
C -2.1496 -0.0128 -0.4763
N 0.7611 -2.0228 2.1183
H 0.3986 -2.2689 3.0214
C -1.0257 0.9941 -0.7075
C 2.0593 -1.6405 2.0510
C 0.7843 -0.7935 -0.7521
O 2.7721 -1.4905 3.0236
H -1.8211 -0.8470 0.1415
H -1.3466 2.0699 1.1333
C 0.1384 0.3435 -1.4876
C -0.5362 1.5400 0.6318
C 2.5987 -1.4034 0.6450
H 2.5883 -2.3330 0.0770
H -0.7698 2.8841 -1.7470
H -2.3781 2.6431 -1.0603
H 0.2921 2.2359 0.4944
H -0.1984 0.7417 1.2931
H -1.9097 1.7813 -2.5280
O 1.8727 -0.3948 -0.0736
H 3.6073 -1.0221 0.7456
H -2.9848 0.4753 0.0269
H -2.5110 -0.4196 -1.4214